Molecules relaxed and distorted, calculated positions (Å). Atoms in the order of the SMILES, hydrogens last

O=C(Cc1cccs1)c1ccccc1

Relaxed:
24
positions
O -2.309 1.332 0.724
C -1.618 0.512 0.153
C -1.470 0.567 -1.358
C -0.128 1.125 -1.737
C 0.555 2.148 -1.141
C 1.805 2.415 -1.765
C 2.050 1.587 -2.822
S 0.762 0.484 -3.061
C -0.888 -0.545 0.916
C -1.093 -0.621 2.296
C -0.441 -1.588 3.046
C 0.423 -2.486 2.425
C 0.635 -2.413 1.053
C -0.021 -1.446 0.298
H -1.600 -0.429 -1.785
H -2.271 1.204 -1.730
H 0.174 2.687 -0.285
H 2.490 3.184 -1.443
H 2.909 1.569 -3.470
H -1.766 0.088 2.756
H -0.606 -1.644 4.112
H 0.933 -3.237 3.010
H 1.310 -3.103 0.569
H 0.163 -1.391 -0.764

1.511 eV higher:
24
positions
O -2.351 1.315 0.717
C -1.674 0.473 0.148
C -1.438 0.576 -1.361
C -0.146 1.112 -1.787
C 0.547 2.102 -1.152
C 1.809 2.445 -1.824
C 2.083 1.504 -2.817
S 0.736 0.442 -3.091
C -0.875 -0.522 0.903
C -1.128 -0.575 2.211
C -0.449 -1.512 3.093
C 0.429 -2.476 2.404
C 0.687 -2.428 1.088
C 0.026 -1.547 0.349
H -1.597 -0.426 -1.756
H -2.305 1.268 -1.763
H 0.206 2.722 -0.273
H 2.433 3.176 -1.372
H 2.941 1.570 -3.455
H -1.707 0.107 2.759
H -0.643 -1.618 4.155
H 0.883 -3.267 2.946
H 1.339 -3.109 0.565
H 0.167 -1.368 -0.799

C=CCNC(=O)[C@H](N)OC(F)(F)F

Relaxed:
22
positions
C -2.490 2.725 -1.604
C -1.248 2.276 -1.439
C -0.819 0.888 -1.795
N -0.300 0.187 -0.633
C 0.886 -0.443 -0.646
O 1.647 -0.485 -1.597
C 1.305 -1.092 0.680
N 2.091 -2.238 0.415
O 0.082 -1.435 1.392
C 0.180 -1.403 2.727
F 1.220 -2.105 3.188
F 0.330 -0.155 3.193
F -0.928 -1.900 3.241
H -3.265 2.088 -2.010
H -2.762 3.740 -1.349
H -0.482 2.923 -1.027
H -1.655 0.335 -2.225
H -0.011 0.900 -2.525
H -0.883 0.071 0.177
H 1.807 -0.327 1.279
H 2.836 -2.369 1.080
H 2.459 -2.183 -0.525

0.335 eV higher:
22
positions
C -2.457 2.727 -1.600
C -1.236 2.269 -1.435
C -0.794 0.881 -1.858
N -0.284 0.206 -0.601
C 0.911 -0.429 -0.635
O 1.677 -0.501 -1.601
C 1.325 -1.064 0.700
N 2.054 -2.253 0.429
O 0.108 -1.449 1.403
C 0.166 -1.415 2.718
F 1.198 -2.097 3.200
F 0.322 -0.147 3.203
F -0.916 -1.886 3.238
H -3.284 2.107 -2.030
H -2.749 3.734 -1.346
H -0.503 2.911 -1.025
H -1.639 0.376 -2.209
H 0.015 0.881 -2.529
H -0.887 0.034 0.194
H 1.814 -0.339 1.314
H 2.843 -2.327 1.042
H 2.451 -2.176 -0.504

CS[C@H]1N[C@@H]1CCl

Relaxed:
15
positions
C -2.150 0.332 1.782
S -1.804 -0.320 0.135
C -0.138 0.245 -0.034
N 0.962 -0.486 0.623
C 0.785 -0.580 -0.834
C 1.876 0.063 -1.628
Cl 1.276 0.537 -3.242
H -2.075 1.417 1.786
H -1.469 -0.090 2.516
H -3.168 0.043 2.029
H -0.007 1.320 -0.040
H 0.583 -1.322 1.055
H 0.387 -1.503 -1.236
H 2.231 0.959 -1.129
H 2.708 -0.617 -1.785

0.201 eV higher:
15
positions
C -2.165 0.338 1.757
S -1.782 -0.349 0.154
C -0.153 0.243 0.005
N 0.971 -0.523 0.611
C 0.781 -0.598 -0.778
C 1.894 0.087 -1.614
Cl 1.295 0.541 -3.235
H -2.063 1.415 1.810
H -1.453 -0.110 2.513
H -3.192 0.093 2.036
H -0.009 1.332 -0.029
H 0.560 -1.352 1.077
H 0.425 -1.514 -1.233
H 2.267 0.985 -1.109
H 2.743 -0.622 -1.772

C#C[C@H](O)[C@H](O)CCCO

3.244 eV higher:
22
positions
C 2.550 -0.355 2.447
C 1.431 -1.052 1.855
C 0.473 -1.648 1.360
O 0.834 -2.943 0.930
C -0.144 -0.871 0.197
O 0.814 -0.938 -0.842
C -0.515 0.552 0.584
C -1.440 1.285 -0.389
C -0.829 1.715 -1.705
O -0.675 0.571 -2.555
H 3.382 0.145 2.877
H -0.287 -1.781 2.131
H 1.287 -2.813 0.089
H -1.047 -1.421 -0.094
H 0.405 -0.552 -1.630
H -1.017 0.512 1.555
H 0.406 1.119 0.729
H -1.794 2.194 0.102
H -2.325 0.679 -0.601
H -1.488 2.435 -2.194
H 0.142 2.188 -1.535
H -0.349 0.865 -3.408

Relaxed:
22
positions
C 2.550 -0.355 2.447
C 1.617 -0.935 1.953
C 0.473 -1.648 1.360
O 0.834 -2.943 0.930
C -0.144 -0.871 0.197
O 0.814 -0.938 -0.842
C -0.515 0.552 0.584
C -1.440 1.285 -0.389
C -0.829 1.715 -1.705
O -0.675 0.571 -2.555
H 3.382 0.145 2.877
H -0.287 -1.781 2.131
H 1.287 -2.813 0.089
H -1.047 -1.421 -0.094
H 0.405 -0.552 -1.630
H -1.017 0.512 1.555
H 0.406 1.119 0.729
H -1.794 2.194 0.102
H -2.325 0.679 -0.601
H -1.488 2.435 -2.194
H 0.142 2.188 -1.535
H -0.349 0.865 -3.408

C=CC[C@H](NC(C)=O)OC(C)=O

10.130 eV higher:
25
positions
C -0.272 3.460 -0.418
C -0.324 2.518 0.786
C 0.824 1.372 0.766
C -0.112 0.108 0.779
N 0.550 -1.096 0.739
C 0.298 -2.059 1.508
C 1.173 -3.316 1.424
O -0.440 -1.961 2.366
O -1.188 -0.060 -0.484
C -0.414 -0.181 -1.620
C -1.644 0.088 -2.776
O 0.675 -0.074 -1.828
H -0.774 4.440 -0.535
H 0.975 3.517 -1.142
H -1.021 2.720 1.209
H 1.469 1.456 0.131
H 1.087 1.279 1.907
H -1.025 -0.081 1.560
H 1.445 -1.220 0.117
H 0.817 -4.262 0.647
H 1.478 -3.828 2.268
H 2.258 -3.203 1.021
H -1.297 -0.115 -3.687
H -2.268 -0.713 -2.682
H -1.986 1.063 -2.613

Relaxed:
25
positions
C -0.065 3.450 -0.358
C -0.269 2.560 0.610
C 0.592 1.354 0.820
C -0.202 0.055 0.752
N 0.640 -1.092 0.810
C 0.319 -2.185 1.570
C 1.233 -3.371 1.394
O -0.631 -2.201 2.329
O -1.078 0.034 -0.402
C -0.503 0.021 -1.613
C -1.532 0.126 -2.696
O 0.690 -0.066 -1.794
H -0.706 4.311 -0.475
H 0.755 3.338 -1.056
H -1.102 2.692 1.292
H 1.396 1.338 0.087
H 1.045 1.379 1.815
H -0.897 -0.022 1.583
H 1.366 -1.161 0.118
H 0.737 -4.094 0.748
H 1.390 -3.835 2.362
H 2.189 -3.102 0.952
H -1.050 0.040 -3.663
H -2.279 -0.656 -2.572
H -2.039 1.085 -2.612

C=C[C@H](O)OC/C=C/S

Relaxed:
19
positions
C 1.065 2.864 -1.525
C 0.306 1.775 -1.435
C 0.507 0.704 -0.406
O 1.760 0.757 0.219
O 0.305 -0.520 -1.071
C 0.237 -1.637 -0.181
C -1.038 -1.656 0.599
C -1.061 -1.531 1.927
S -2.461 -1.538 2.976
H 0.878 3.611 -2.283
H 1.880 3.037 -0.837
H -0.522 1.612 -2.112
H -0.213 0.806 0.411
H 2.423 0.745 -0.477
H 1.095 -1.632 0.493
H 0.308 -2.509 -0.829
H -1.960 -1.760 0.038
H -0.135 -1.411 2.480
H -3.374 -1.718 2.015

2.606 eV higher:
19
positions
C 1.128 2.928 -1.588
C 0.293 1.771 -1.432
C 0.484 0.759 -0.471
O 1.843 0.863 0.240
O 0.413 -0.625 -1.087
C 0.137 -1.669 -0.188
C -1.006 -1.554 0.615
C -1.088 -1.597 1.943
S -2.444 -1.631 2.923
H 0.930 3.680 -2.260
H 1.848 3.071 -0.765
H -0.549 1.502 -2.125
H -0.177 0.799 0.399
H 2.278 0.625 -0.500
H 1.142 -1.402 0.545
H 0.326 -2.569 -0.924
H -1.875 -1.750 -0.063
H -0.129 -1.485 2.475
H -3.384 -1.834 1.942